**Bond lengths and angles of COC(=O)[C@H]1C[C@H](C=O)OC[C@@H]1CO (calculated, gas phase, atoms numbered as in the SMILES, hydrogens last)**

bond: length (Å)
- C1-O2: 1.435
- O2-C3: 1.352
- C3=O4: 1.203
- C3-C5: 1.505
- C5-C6: 1.524
- C6-C7: 1.519
- C7-C8: 1.522
- C8=O9: 1.206
- C7-O10: 1.415
- O10-C11: 1.422
- C11-C12: 1.520
- C12-C13: 1.526
- C13-O14: 1.416
- C12-C5: 1.538
- C1-H15: 1.087
- C1-H16: 1.086
- C1-H17: 1.084
- C5-H18: 1.092
- C6-H19: 1.090
- C6-H20: 1.089
- C7-H21: 1.094
- C8-H22: 1.105
- C11-H23: 1.097
- C11-H24: 1.088
- C12-H25: 1.095
- C13-H26: 1.090
- C13-H27: 1.093
- O14-H28: 0.961

angle: value (degrees)
- C1-O2-C3: 114.5
- O2-C3-O4: 123.0
- O2-C3-C5: 111.1
- O4-C3-C5: 125.8
- C3-C5-C6: 111.5
- C3-C5-C12: 110.1
- C6-C5-C12: 109.3
- C5-C6-C7: 110.2
- C6-C7-C8: 113.1
- C6-C7-O10: 113.2
- C8-C7-O10: 109.5
- C7-C8-O9: 124.3
- C7-O10-C11: 112.4
- O10-C11-C12: 112.1